**Computed conformers of CN(C)[C@@]1(CSc2cccnc2)C[C@H](P(C)C)CC[C@@H]1C(N)=O (gas phase, atoms numbered as in the SMILES, hydrogens last, ±0.004 eV)**

conformer: shape | relative energy (eV)
1: C1-N2-C4-C5 -46°; N2-C4-C5-S6 -57°; C4-C5-S6-C7 -84°; C5-S6-C7-C8 128°; C13-C14-P15-C16 180°; N2 on C4 axial; C5 on C4 equatorial; P15 on C14 equatorial; C21 on C20 axial | 0.000
2: C1-N2-C4-C5 -85°; N2-C4-C5-S6 69°; C4-C5-S6-C7 -105°; C5-S6-C7-C8 134°; C13-C14-P15-C16 -176°; N2 on C4 axial; C5 on C4 equatorial; P15 on C14 equatorial; C21 on C20 axial | 0.085
3: C1-N2-C4-C5 74°; N2-C4-C5-S6 58°; C4-C5-S6-C7 -82°; C5-S6-C7-C8 116°; C13-C14-P15-C16 69°; N2 on C4 axial; C5 on C4 equatorial; P15 on C14 equatorial; C21 on C20 axial | 0.129
4: C1-N2-C4-C5 -176°; N2-C4-C5-S6 -52°; C4-C5-S6-C7 -137°; C5-S6-C7-C8 93°; C13-C14-P15-C16 -57°; hydrogen bond N22-H···N2 2.01 Å | 0.169
5: C1-N2-C4-C5 -83°; N2-C4-C5-S6 67°; C4-C5-S6-C7 -105°; C5-S6-C7-C8 134°; C13-C14-P15-C16 -42°; N2 on C4 axial; C5 on C4 equatorial; P15 on C14 equatorial; C21 on C20 axial | 0.213